Calculated bond dissociation enthalpies (isolated molecules, 298.15 K, from a machine-learned potential, ±2 kJ/mol)

O=C1OCCC1C(F)F:

bond	radicals formed	bond dissociation enthalpy (kJ/mol)
C-C	O=C1[CH]CCO1 + F[CH]F	373
C-F	O=C1OCCC1[CH]F + [F]	507
C-H	O=C1O[CH]CC1C(F)F + [H]	408
C-H	O=C1OC[CH]C1C(F)F + [H]	416
C-H	O=C1OCC[C]1C(F)F + [H]	399
C-H	O=C1OCCC1[C](F)F + [H]	433

O=C1OCCC1CCl:

bond	radicals formed	bond dissociation enthalpy (kJ/mol)
C-C	O=C1[CH]CCO1 + [CH2]Cl	350
C-Cl	[CH2]C1CCOC1=O + [Cl]	355
C-H	O=C1O[CH]CC1CCl + [H]	408
C-H	O=C1OC[CH]C1CCl + [H]	417
C-H	O=C1OCC[C]1CCl + [H]	387
C-H	O=C1OCCC1[CH]Cl + [H]	413